Proton affinities, calculated (gas phase, 298.15 K, ±0.5 kcal/mol)

**FC(F)n1ccnn1**

{"ion_formed": "FC(F)n1cc[nH+]n1", "atom": "N", "proton_affinity_kcal_per_mol": 207.8}
{"ion_formed": "FC(F)n1ccn[nH+]1", "atom": "N", "proton_affinity_kcal_per_mol": 194.6}

**CC(=O)c1ncc(N)cn1**

{"ion_formed": "CC(=O)c1ncc(N)c[nH+]1", "atom": "N", "proton_affinity_kcal_per_mol": 224.6}
{"ion_formed": "CC(=[OH+])c1ncc(N)cn1", "atom": "O", "proton_affinity_kcal_per_mol": 218.8}
{"ion_formed": "CC(=O)c1ncc([NH3+])cn1", "atom": "N", "proton_affinity_kcal_per_mol": 192.6}

**COC(=O)c1cc(Br)on1**

{"ion_formed": "COC(=O)c1cc(Br)o[nH+]1", "atom": "N", "proton_affinity_kcal_per_mol": 201.6}
{"ion_formed": "COC(=[OH+])c1cc(Br)on1", "atom": "O", "proton_affinity_kcal_per_mol": 196.4}
{"ion_formed": "C[OH+]C(=O)c1cc(Br)on1", "atom": "O", "proton_affinity_kcal_per_mol": 178.4}

**CC(=O)C=CCF**

{"ion_formed": "CC(=[OH+])C=CCF", "atom": "O", "proton_affinity_kcal_per_mol": 200.6}

**CC(=O)NCC(=O)OCO**

{"ion_formed": "CC(=[OH+])NCC(=O)OCO", "atom": "O", "proton_affinity_kcal_per_mol": 213.8}

**OCCc1ccsc1**

{"ion_formed": "[OH2+]CCc1ccsc1", "atom": "O", "proton_affinity_kcal_per_mol": 194.6}